Reaction thermochemistry (computed, gas phase, 298.15 K, from a machine-learned potential, ±3 kJ/mol):

reaction: type | reaction enthalpy (kJ/mol)
- NC(=O)C(O)C(O)C=O + hydrogen, [H][H] ⇌ NC(=O)C(O)C(O)CO: hydrogenation of the C=O bond | -75.0
- NC(=O)C(O)C(O)C=O + hydroxylamine, NO ⇌ NC(=O)C(O)C(O)C=NO + water, O: oxime formation | -48.0
- NC(=O)C(O)C(O)C=O + hydrogen peroxide, OO ⇌ NC(=O)C(O)C(O)C(=O)O + water, O: oxidation of the C(=O)-H group with hydrogen peroxide | -374.5
- NC(=O)C(O)C(O)C=O + methane, C ⇌ CC(O)C(O)C=O + formamide, NC=O: exchange of groups with methane | 45.0
- NC(=O)C(O)C(O)C=O + chlorine, ClCl ⇌ NC(=O)C(O)(Cl)C(O)C=O + hydrogen chloride, Cl: chlorination of a saturated carbon | -131.3
- NC(=O)C(O)C(O)C=O ⇌ NC(=O)C(=O)C(O)C=O + hydrogen, [H][H]: loss of hydrogen from the alcohol | 101.8
- NC(=O)C(O)C(O)C=O ⇌ NC(=O)C(O)C(=O)C=O + hydrogen, [H][H]: loss of hydrogen from the alcohol | 105.3
- NC(=O)C(O)C(O)C=O + methanol, CO ⇌ COC(O)C(O)C(O)C(N)=O: addition of methanol to the carbonyl group | -54.4
- NCC(O)C(O)C=O ⇌ NCC(O)C(=O)C=O + hydrogen, [H][H]: loss of hydrogen from the alcohol | 98.4
- NCC(O)C(O)C=O + methanol, CO ⇌ COC(O)C(O)C(O)CN: addition of methanol to the carbonyl group | -57.5
- NCC(O)C(O)C=O + hydrogen peroxide, OO ⇌ NCC(O)C(O)C(=O)O + water, O: oxidation of the C(=O)-H group with hydrogen peroxide | -374.1
- NCC(O)C(O)C=O + hydrogen, [H][H] ⇌ NCC(O)C(O)CO: hydrogenation of the C=O bond | -77.7
- NCC(O)C(O)C=O + hydrogen cyanide, C#N ⇌ N#CC(O)C(O)C(O)CN: addition of hydrogen cyanide to the carbonyl group | -63.9
- NCC(O)C(O)C=O + hydroxylamine, NO ⇌ NCC(O)C(O)C=NO + water, O: oxime formation | -45.7
- NCC(O)C(O)C=O + methane, C ⇌ acetaldehyde, CC=O + NCC(O)CO: exchange of groups with methane | 22.8
- NCC(O)C(O)C=O ⇌ NCC=C(O)C=O + water, O: loss of water | 21.1
- O=CC(O)C(O)B(O)O ⇌ O=CC(O)=CB(O)O + water, O: loss of water | -13.1
- O=CC(O)C(O)B(O)O + hydrogen peroxide, OO ⇌ O=C(O)C(O)C(O)B(O)O + water, O: oxidation of the C(=O)-H group with hydrogen peroxide | -358.6
- O=CC(O)C(O)B(O)O + methanol, CO ⇌ COC(O)C(O)C(O)B(O)O: addition of methanol to the carbonyl group | -44.1
- O=CC(O)C(O)B(O)O + water, O ⇌ OB(O)C(O)C(O)C(O)O: hydration of the carbonyl group | -30.3
- O=CC(O)C(O)B(O)O + chlorine, ClCl ⇌ O=CC(O)(Cl)C(O)B(O)O + hydrogen chloride, Cl: chlorination of a saturated carbon | -133.6
- O=CC(O)C(O)B(O)O ⇌ O=CC(O)C(=O)B(O)O + hydrogen, [H][H]: loss of hydrogen from the alcohol | 88.3
- O=CC(O)C(O)B(O)O + chlorine, ClCl ⇌ O=CC(O)C(O)(Cl)B(O)O + hydrogen chloride, Cl: chlorination of a saturated carbon | -136.2
- O=CC(O)C(O)B(O)O ⇌ O=CC=C(O)B(O)O + water, O: loss of water | -15.3
- O=CC(O)C(O)C=O ⇌ O=CC(=O)C(O)C=O + hydrogen, [H][H]: loss of hydrogen from the alcohol | 105.6
- O=CC(O)C(O)C=O + hydrogen peroxide, OO ⇌ O=CC(O)C(O)C(=O)O + water, O: oxidation of the C(=O)-H group with hydrogen peroxide | -367.1
- O=CC(O)C(O)C=O + hydrogen, [H][H] ⇌ O=CC(O)C(O)CO: hydrogenation of the C=O bond | -82.5
- O=CC(O)C(O)C=O + methane, C ⇌ acetaldehyde, CC=O + O=CC(O)CO: exchange of groups with methane | 20.0
- O=CC(O)C(O)C=O + hydroxylamine, NO ⇌ O=CC(O)C(O)C=NO + water, O: oxime formation | -48.7
- O=CC(O)C(O)C=O + hydrogen cyanide, C#N ⇌ N#CC(O)C(O)C(O)C=O: addition of hydrogen cyanide to the carbonyl group | -54.2
- O=CC(O)C(O)C=O ⇌ O=CC=C(O)C=O + water, O: loss of water | -4.2
- O=CC(O)C(O)C=O + methanol, CO ⇌ COC(O)C(O)C(O)C=O: addition of methanol to the carbonyl group | -62.1